**Bond lengths and angles of CN(C)[C@]12C[C@H](CO)[C@H](NC=O)C[C@@H]1C[C@@](N)(O)CO2 (calculated, isolated molecules, atoms numbered as in the SMILES, hydrogens last)**

{"bond": "C1-N2", "length_angstrom": 1.460}
{"bond": "N2-C3", "length_angstrom": 1.462}
{"bond": "N2-C4", "length_angstrom": 1.476}
{"bond": "C4-C5", "length_angstrom": 1.534}
{"bond": "C5-C6", "length_angstrom": 1.538}
{"bond": "C6-C7", "length_angstrom": 1.530}
{"bond": "C7-O8", "length_angstrom": 1.416}
{"bond": "C6-C9", "length_angstrom": 1.543}
{"bond": "C9-N10", "length_angstrom": 1.450}
{"bond": "N10-C11", "length_angstrom": 1.353}
{"bond": "C11=O12", "length_angstrom": 1.216}
{"bond": "C9-C13", "length_angstrom": 1.533}
{"bond": "C13-C14", "length_angstrom": 1.521}
{"bond": "C14-C15", "length_angstrom": 1.526}
{"bond": "C15-C16", "length_angstrom": 1.526}
{"bond": "C16-N17", "length_angstrom": 1.450}
{"bond": "C16-O18", "length_angstrom": 1.413}
{"bond": "C16-C19", "length_angstrom": 1.526}
{"bond": "C19-O20", "length_angstrom": 1.414}
{"bond": "C14-C4", "length_angstrom": 1.535}
{"bond": "O20-C4", "length_angstrom": 1.428}

{"angle": "C1-N2-C3", "value_degrees": 108.8}
{"angle": "C1-N2-C4", "value_degrees": 121.0}
{"angle": "C3-N2-C4", "value_degrees": 112.7}
{"angle": "N2-C4-C5", "value_degrees": 109.4}
{"angle": "N2-C4-C14", "value_degrees": 115.3}
{"angle": "N2-C4-O20", "value_degrees": 112.2}
{"angle": "C5-C4-C14", "value_degrees": 105.9}
{"angle": "C5-C4-O20", "value_degrees": 103.8}
{"angle": "C14-C4-O20", "value_degrees": 109.4}
{"angle": "C4-C5-C6", "value_degrees": 115.9}
{"angle": "C5-C6-C7", "value_degrees": 114.4}
{"angle": "C5-C6-C9", "value_degrees": 111.7}
{"angle": "C7-C6-C9", "value_degrees": 113.3}
{"angle": "C6-C7-O8", "value_degrees": 114.2}